Geometry and vibrations of CC/N=C/CBr, C4H8BrN (computed, gas phase, Å, at the energy minimum)

14
CC/N=C/CBr C4H8BrN
H 1.4766 -2.8646 -0.4064
H -0.9852 2.9816 0.4407
H -1.6571 1.9219 -0.8073
C 0.5101 -2.3742 -0.3436
C 0.2904 1.3309 -0.1023
C -1.0808 1.9470 0.1153
H -0.0284 -2.4423 -1.2809
C 0.6230 -0.9594 0.1037
H -1.6316 1.3958 0.8760
H 0.8755 1.3556 0.8249
H 1.1239 -0.7791 1.0606
N 0.1474 -0.0251 -0.6068
H 0.8322 1.9016 -0.8572
Br -0.4959 -3.3895 0.9835

Frequencies (harmonic, cm-1): 43, 113, 137, 216, 262, 335, 446, 522, 651, 816, 846, 930, 966, 1055, 1105, 1127, 1162, 1211, 1237, 1298, 1368, 1396, 1416, 1474, 1498, 1500, 1518, 1720, 2989, 3031, 3047, 3076, 3106, 3126, 3134, 3190
Zero-point energy: 305 kJ/mol
Entropy at 298.15 K (vibrations below 60 cm^-1 counted as 60): 368.3 J/(mol K)
Rotational constants (GHz): 6.668, 0.765, 0.713